Conformers of Cc1cccc(NC[N+](=O)[O-])c1 (calculated, isolated molecules, atoms numbered as in the SMILES, hydrogens last, machine-learned potential, ±0.4 kJ/mol)

conformer: shape, relative energy (kJ/mol)
- 1: C5-C6-N7-C8 170°; C6-N7-C8-N9 -65°; N7-C8-N9-O10 -30°, 0.0
- 2: C5-C6-N7-C8 -10°; C6-N7-C8-N9 -66°; N7-C8-N9-O10 -30°, 0.2
- 3: C5-C6-N7-C8 -170°; C6-N7-C8-N9 66°; N7-C8-N9-O10 -152°, 0.4
- 4: C5-C6-N7-C8 -13°; C6-N7-C8-N9 -66°; N7-C8-N9-O10 -29°, 0.4
- 5: C5-C6-N7-C8 -161°; C6-N7-C8-N9 166°; N7-C8-N9-O10 -24°, 17.9